# Calculated electron affinities of radicals (isolated molecules, 298.15 K, ±0.02 eV)

radical                     anion                        electron affinity (eV)
[CH2]C(=O)OC=CC1CC1         [CH2-]C(=O)OC=CC1CC1         2.138
[CH2]C(=O)OC=CN(C)C         [CH2-]C(=O)OC=CN(C)C         1.998
[CH2]C(=O)OC=C[N+](=O)[O-]  [CH2-]C(=O)OC=C[N+](=O)[O-]  2.955